**Electron affinities of radicals, computed (gas phase, 298.15 K, ±1.9 kJ/mol)**

radical: anion, electron affinity (kJ/mol)
[NH]C=CC=CB(O)O: [NH-]C=CC=CB(O)O, 193.5
[NH]C=CC=CC(F)(F)F: [NH-]C=CC=CC(F)(F)F, 210.1
NC=CC=CB([O])O: NC=CC=CB([O-])O, 297.9